Computed conformers of CP(C)CNC(=O)CC=O (gas phase, atoms numbered as in the SMILES, hydrogens last, ±0.1 kcal/mol)

| conformer | shape | relative energy (kcal/mol) |
| --- | --- | --- |
| 1 | C1-P2-C4-N5 -53°; P2-C4-N5-C6 -99°; C4-N5-C6-O7 -4°; N5-C6-C8-C9 -18°; C6-C8-C9-O10 10°; hydrogen bond N5-H···O10 1.95 Å | 0.00 |
| 2 | C1-P2-C4-N5 74°; P2-C4-N5-C6 -103°; C4-N5-C6-O7 -2°; N5-C6-C8-C9 -9°; C6-C8-C9-O10 7°; hydrogen bond N5-H···O10 1.95 Å | 0.97 |
| 3 | C1-P2-C4-N5 52°; P2-C4-N5-C6 98°; C4-N5-C6-O7 3°; N5-C6-C8-C9 115°; C6-C8-C9-O10 -128° | 1.45 |
| 4 | C1-P2-C4-N5 73°; P2-C4-N5-C6 -106°; C4-N5-C6-O7 -3°; N5-C6-C8-C9 -122°; C6-C8-C9-O10 132° | 1.93 |